Conformers (calculated, gas phase, atoms numbered as in the SMILES, hydrogens last, ±0.1 kcal/mol)

CC(=O)N[C@@]12CCCC[C@@H]1C[C@@](O)(Oc1ccncn1)CO2

conformer: shape | relative energy (kcal/mol)
1: C1-C2-N4-C5 -178°; C2-N4-C5-C6 58°; C11-C12-O13-H38 180°; C11-C12-O14-C15 -170°; C12-O14-C15-C16 -179°; N4 on C5 equatorial; O22 on C5 axial; C11 on C10 equatorial; N4 on C5 axial; C6 on C5 equatorial; C9 on C10 axial; O13 on C12 axial; O14 on C12 equatorial; hydrogen bond O13-H···N20 2.01 Å | 0.00
2: C1-C2-N4-C5 -178°; C2-N4-C5-C6 58°; C11-C12-O13-H38 57°; C11-C12-O14-C15 -72°; C12-O14-C15-C16 178°; N4 on C5 equatorial; O22 on C5 axial; C11 on C10 equatorial; N4 on C5 axial; C6 on C5 equatorial; C9 on C10 axial; O13 on C12 axial; O14 on C12 equatorial; hydrogen bond O13-H···N20 2.03 Å | 0.35
3: C1-C2-N4-C5 -174°; C2-N4-C5-C6 -177°; C11-C12-O13-H38 59°; C11-C12-O14-C15 -70°; C12-O14-C15-C16 174°; hydrogen bond O13-H···N20 2.01 Å | 0.58
4: C1-C2-N4-C5 170°; C2-N4-C5-C6 55°; C11-C12-O13-H38 -179°; C11-C12-O14-C15 -176°; C12-O14-C15-C16 -179°; hydrogen bond O13-H···N20 2.08 Å | 2.01
5: C1-C2-N4-C5 166°; C2-N4-C5-C6 56°; C11-C12-O13-H38 46°; C11-C12-O14-C15 59°; C12-O14-C15-C16 -179°; N4 on C5 equatorial; O22 on C5 axial; C11 on C10 equatorial; N4 on C5 axial; C6 on C5 equatorial; C9 on C10 axial; O13 on C12 axial; O14 on C12 equatorial | 3.30

CC(=O)N[C@@]12CCCC[C@H]1C[C@](O)(Oc1ccncn1)CO2

1: C1-C2-N4-C5 3°; C2-N4-C5-C6 62°; C11-C12-O13-H38 -62°; C11-C12-O14-C15 71°; C12-O14-C15-C16 -174°; N4 on C5 axial; O22 on C5 equatorial; C11 on C10 equatorial; N4 on C5 axial; C6 on C5 equatorial; C9 on C10 equatorial; O13 on C12 equatorial; O14 on C12 axial; hydrogen bond O13-H···N20 2.00 Å | 0.00
2: C1-C2-N4-C5 159°; C2-N4-C5-C6 32°; C11-C12-O13-H38 -62°; C11-C12-O14-C15 66°; C12-O14-C15-C16 -173°; hydrogen bond N4-H···O13 2.16 Å; hydrogen bond O13-H···N20 2.00 Å | 4.83
3: C1-C2-N4-C5 180°; C2-N4-C5-C6 57°; C11-C12-O13-H38 -175°; C11-C12-O14-C15 175°; C12-O14-C15-C16 170°; hydrogen bond O13-H···N20 1.99 Å | 4.95
4: C1-C2-N4-C5 2°; C2-N4-C5-C6 61°; C11-C12-O13-H38 -62°; C11-C12-O14-C15 71°; C12-O14-C15-C16 -173°; hydrogen bond O13-H···N20 2.00 Å | 5.60
5: C1-C2-N4-C5 180°; C2-N4-C5-C6 57°; C11-C12-O13-H38 -62°; C11-C12-O14-C15 70°; C12-O14-C15-C16 -173°; hydrogen bond O13-H···N20 2.00 Å | 5.64